Geometry, calculated (gas phase, Å, at the energy minimum):

NC(=O)[C@H]1CCC[C@]2(N)[C@H](CCCc3cnccn3)O[C@H]12, C15H22N4O2

43
NC(=O)[C@H]1CCC[C@]2(N)[C@H](CCCc3cnccn3)O[C@H]12 C15H22N4O2
C -3.570 -0.265 0.899
H 2.160 2.222 -3.478
C -3.808 -2.740 0.789
C -3.256 -1.515 0.066
H -2.910 0.714 2.702
H 1.897 -0.000 -2.447
C 1.196 0.795 -2.189
C 5.178 1.587 -1.000
H 0.338 0.704 -2.856
C 5.287 2.615 -0.070
H -2.715 -1.027 2.735
H -3.453 0.617 0.266
C -2.630 -0.147 2.095
H -3.804 -1.469 -0.876
H -0.505 0.165 2.435
H 5.983 0.876 -1.135
C 3.229 3.340 -0.651
N 4.096 1.427 -1.760
H 0.524 -1.786 2.233
H 6.175 2.725 0.536
N -0.134 -2.170 1.567
O -4.984 -3.043 0.694
H 0.612 -1.509 -0.943
H -4.612 -0.309 1.214
H 1.179 2.956 -2.215
H -3.321 -4.203 2.089
C 3.109 2.314 -1.589
C -1.782 -1.634 -0.251
C -1.198 0.030 1.601
O -1.291 -0.713 -1.253
H 1.588 0.624 -0.070
H 0.362 -2.850 1.003
H -1.545 -2.658 -0.569
C 1.876 2.143 -2.428
C -0.010 -0.679 -0.573
C -0.710 -1.130 0.735
N -2.933 -3.453 1.546
H 0.085 1.455 -0.468
H 2.425 4.053 -0.516
N 4.309 3.502 0.113
H -1.168 0.949 1.017
H -1.996 -3.132 1.749
C 0.728 0.619 -0.748

Rotational constants (GHz): 0.838, 0.121, 0.119

NC(=O)[C@H]1CCC[C@]2(N)[C@H]1O[C@H]2CCCc1cnccn1, C15H22N4O2

43
NC(=O)[C@H]1CCC[C@]2(N)[C@H]1O[C@H]2CCCc1cnccn1 C15H22N4O2
C 1.800 0.270 2.527
C -1.901 0.108 -1.540
H 1.635 -0.744 -2.635
H 2.314 0.449 3.476
N -1.119 -1.922 3.420
C -1.278 2.071 -2.951
H -0.165 -1.064 -1.083
H 3.410 1.130 1.432
C 2.286 -0.023 0.014
H -1.248 -3.969 3.149
N 1.440 -2.140 2.297
C 2.845 0.195 1.418
H 3.100 0.069 -0.709
H 0.833 2.615 -2.971
H -3.294 1.502 -2.366
C 0.647 -3.201 2.473
H -1.239 1.412 -3.824
H 1.036 -4.160 2.159
H -2.313 2.175 -1.068
O -4.076 -0.657 -0.930
O -0.101 0.605 0.164
N 1.485 0.242 -2.806
C 0.094 2.181 -2.295
H 1.480 1.981 -0.071
C 0.952 -0.961 2.683
C 1.211 0.966 -0.375
C -2.927 -0.473 -0.572
C -0.326 -0.870 3.247
H 3.548 -0.606 1.642
H -0.716 0.094 3.551
H -1.589 3.052 -3.312
C -2.289 1.529 -1.949
H -1.585 -0.451 0.988
H 1.077 0.335 -3.727
C -0.620 -3.098 3.025
H 1.136 1.121 2.372
H -0.001 2.858 -1.444
N -2.478 -0.785 0.667
H -3.147 -1.109 1.343
H -1.990 -0.517 -2.435
C -0.456 -0.007 -1.109
H 1.892 -1.038 -0.072
C 0.636 0.838 -1.802

Rotational constants (GHz): 0.446, 0.261, 0.188

CCO[C@]1(Cl)C[C@H]2SC[C@H](OCc3ccccc3)C[C@@H]2N1, C16H22ClNO2S

43
CCO[C@]1(Cl)C[C@H]2SC[C@H](OCc3ccccc3)C[C@@H]2N1 C16H22ClNO2S
H 1.452 -2.576 -2.726
C -0.622 -5.372 -1.055
H -1.225 7.004 -0.812
C 0.887 0.207 -0.296
H -1.963 1.604 2.547
H 0.318 -1.767 0.326
O -1.271 4.209 0.973
H 0.652 -5.073 0.648
C 0.426 -4.767 -0.366
H -1.743 -5.430 -2.884
H -2.079 6.693 0.705
N -0.584 2.228 -0.116
H -1.002 2.215 -1.036
H -0.315 6.617 0.653
H 0.651 0.002 -1.342
H 0.995 1.798 1.867
Cl -3.223 2.514 0.430
C 1.182 -3.765 -0.964
C -1.225 6.404 0.097
H -0.852 2.927 2.948
H 1.774 0.845 -0.272
C -1.103 2.174 2.206
C -0.926 -4.968 -2.349
C -1.299 4.940 -0.254
C -0.262 0.900 0.401
H -0.449 4.634 -0.867
H 1.798 -1.901 2.319
C -1.420 2.856 0.864
H -2.224 4.706 -0.784
C 1.567 -0.938 1.865
C 1.196 -1.115 0.393
H -1.205 -6.147 -0.578
H -1.144 0.244 0.391
O 2.286 -1.696 -0.309
C 0.872 -3.364 -2.264
S 0.228 -0.228 2.857
C 0.052 1.247 1.846
H 2.332 -3.449 0.813
H -0.411 -3.643 -3.959
C -0.177 -3.960 -2.952
H 2.454 -0.305 1.940
H 3.277 -3.394 -0.675
C 2.324 -3.111 -0.229

Rotational constants (GHz): 0.465, 0.118, 0.109

O=C(O)[C@H](O)c1ccc(CCO)[nH]1, C8H11NO4

24
O=C(O)[C@H](O)c1ccc(CCO)[nH]1 C8H11NO4
H -0.180 -2.331 -1.835
C 0.824 -1.974 -2.081
H -2.187 0.296 1.552
H 1.834 -2.801 -0.389
H -0.809 2.539 2.028
C 0.137 -0.056 2.106
O -0.179 3.016 0.111
H 0.494 0.681 -0.977
C -2.240 1.915 0.602
H 0.201 -0.764 -3.488
H -0.912 3.480 -0.316
C 1.644 -1.816 -0.815
H 2.611 -1.389 -1.091
O -2.856 0.855 1.126
H 1.302 -2.699 -2.743
H -0.137 0.118 3.134
O 0.759 -0.696 -2.712
H 1.073 -2.094 2.102
C -0.775 2.122 1.013
C 0.774 -1.209 1.566
C 0.979 -0.979 0.225
O -2.801 2.692 -0.124
N 0.474 0.261 -0.062
C -0.029 0.835 1.068

Rotational constants (GHz): 1.222, 0.510, 0.443

C[C@H]1OCC[C@]2(P(C)C)N[C@H]12, C8H16NOP

27
C[C@H]1OCC[C@]2(P(C)C)N[C@H]12 C8H16NOP
H 1.866 -2.248 -1.200
H 0.637 2.475 -0.403
H 0.259 1.386 1.570
H -3.705 -0.015 0.270
H 2.806 0.286 1.076
O 1.739 -1.408 0.628
H 0.676 -0.823 2.969
H -1.563 1.617 -2.810
C 0.766 0.825 0.792
C 0.338 -0.723 -1.208
H -3.225 1.291 -2.323
H -0.413 -1.492 -1.019
H -2.346 -0.361 1.340
H 2.409 -1.149 3.087
N 1.055 1.550 -0.453
H -2.091 -0.055 -2.531
P -1.725 1.182 -0.427
C 1.694 -1.259 -0.779
C 1.821 -0.151 1.284
C -2.190 0.976 -2.191
C -2.638 -0.236 0.298
H 0.344 -0.511 -2.279
H -2.460 -1.170 -0.236
C -0.017 0.529 -0.440
H 2.492 -0.588 -1.112
C 1.668 -0.422 2.763
H 1.802 0.496 3.334

Rotational constants (GHz): 1.635, 0.663, 0.614